Computed reaction enthalpies from bond strengths (isolated molecules, 298.15 K, bond dissociation enthalpies in kJ/mol, ±2 kJ/mol)

CC(C)CNS(=O)(=O)CS(C)(=O)=O + BrBr (bromine) → CC(C)Br + CS(=O)(=O)CS(=O)(=O)NCBr
Broken: C-C in CC(C)CNS(=O)(=O)CS(C)(=O)=O 355.0, Br-Br in BrBr (bromine) 192.5
Formed: C-Br in CC(C)Br 297.8, C-Br in CS(=O)(=O)CS(=O)(=O)NCBr 280.0
ΔH = 547.5 - 577.8 = -30.3 kJ/mol

CC(=O)OCC(=O)CS + Cl (hydrogen chloride) → CC(=O)Cl (acetyl chloride) + O=C(CO)CS
Broken: C-O in CC(=O)OCC(=O)CS 413.3, Cl-H in Cl (hydrogen chloride) 431.1
Formed: C-Cl in CC(=O)Cl (acetyl chloride) 352.4, O-H in O=C(CO)CS 446.7
ΔH = 844.4 - 799.1 = 45.3 kJ/mol